Geometry (computed, isolated molecules, Å, at the energy minimum)

29
C10H16ClNO
H 1.0806 -1.7900 -4.0168
C 0.0912 -0.3748 1.5006
H -0.8755 -0.7396 -1.0818
N -0.1996 1.1947 -1.0954
H 0.4199 -0.3458 3.6674
C -1.5435 3.2093 -0.9668
Cl -0.9207 -2.9411 1.4336
H -0.2418 0.6705 1.5121
C 0.8577 -0.6178 0.2068
H -1.6785 -1.0322 2.5560
H -1.6654 3.6459 0.0227
H 2.7144 -1.3411 1.8996
C 0.8695 -0.6145 -2.2832
H 1.1296 -1.6716 0.1350
H -1.8997 -0.8949 0.8070
C 0.0892 -0.2347 -1.0598
H 1.8240 -0.1131 -2.4209
C 0.4736 -1.5322 -3.1613
H -0.4663 -2.0535 -3.0384
H -0.6812 3.6622 -1.4512
C 0.9200 -0.5916 2.7355
H -2.4404 3.4284 -1.5398
O -2.3621 1.0252 -0.4499
C -1.2045 -1.1789 1.5892
H 2.6650 -1.1889 3.7359
C -1.4226 1.7129 -0.8186
C 2.1644 -1.0624 2.7870
H 0.5141 1.8145 -1.4348
H 1.7887 -0.0447 0.2303

Structure: C=C[C@H](CCl)C[C@H](C=C)NC(C)=O

15
C4H4N4O2S
S -2.3457 -1.8909 1.4011
H 2.0174 1.0593 -2.8769
N -1.7151 -0.5631 3.3664
O -0.6857 -1.0688 -1.0238
O 2.1182 1.9750 -0.5448
N -0.9120 -0.0954 2.3813
H 0.6066 0.9748 1.0153
N 0.5118 0.5538 0.1000
C 1.3718 1.0901 -0.8813
C -1.1376 -0.7196 1.2543
C -0.4171 -0.4391 -0.0243
N -2.5183 -1.4991 3.0172
C 1.2981 0.5268 -2.2651
H 0.2932 0.6350 -2.6664
H 1.5145 -0.5389 -2.2528

Structure: CC(=O)NC(=O)c1nnns1